# Geometry (calculated, isolated molecules, Å, at the energy minimum)

23
C7H14O2
H -0.4676 -2.7570 2.1473
H -0.1947 -1.7505 -1.3078
H 1.4575 0.0989 -1.5805
H 2.4079 -0.4793 -0.1994
H -1.0480 0.6298 -1.2319
O -1.2160 -2.2273 1.8658
H 0.8551 2.3852 -1.6222
H -1.7322 0.4909 0.3846
H -2.1671 -1.7001 0.1816
C 0.2862 -0.2748 0.1862
O 1.9560 1.4805 -0.1341
C 1.5782 0.1650 -0.4883
C 0.9722 2.4195 -0.5302
H 0.4472 -0.2437 1.2669
H -1.1003 2.8690 -0.2027
C -0.0469 -1.7043 -0.2236
H -0.2464 2.2696 1.2177
C -1.2836 -2.2767 0.4479
H 1.3612 3.3984 -0.2584
C -0.3612 2.1425 0.1394
C -0.8178 0.7193 -0.1636
H -1.4475 -3.3023 0.1061
H 0.8078 -2.3525 -0.0009

Structure: OCC[C@@H]1CCCOC1

17
C7H6N2S2
C 0.0465 0.3710 0.3145
H 1.5338 -1.2932 3.2070
H 2.0773 2.5944 -0.8683
C -1.7961 -2.9631 -1.3665
C -0.8971 1.5345 -1.5332
H -1.5390 -3.9346 -1.7086
S -0.0647 -0.8249 1.5735
H 1.6168 0.4279 2.7499
C 1.1709 2.0099 -0.7853
H -1.7026 1.7221 -2.2318
C -2.0785 -1.8540 -0.9781
C -1.0371 0.5580 -0.5640
H 2.3373 -0.8032 1.6935
N 1.1564 1.0983 0.1900
N 0.2070 2.2804 -1.6576
S -2.5560 -0.3355 -0.4146
C 1.5250 -0.5879 2.3796

Structure: C#CSc1cncnc1SC

20
C7H6F3N3O
H 0.7921 -0.1150 1.7071
C 0.8027 -0.1947 0.6340
C 1.7903 -0.6528 -1.4678
C -1.8774 0.6700 1.7544
N 0.6771 -0.3563 -2.1247
C -3.2840 1.1564 1.9877
H 2.8380 -0.8371 0.4059
C 1.9097 -0.5871 -0.0831
H -2.2604 0.6796 -0.2702
O -1.0946 0.4639 2.6581
N -1.5529 0.5094 0.4264
F 4.0216 -1.3550 -1.6199
F 2.6345 -2.1724 -3.0502
C -0.3416 0.1017 -0.1146
C 2.9352 -1.0787 -2.3526
F 3.2687 -0.1250 -3.2195
H -3.6230 0.7817 2.9475
N -0.3913 0.0226 -1.4488
H -3.2748 2.2451 2.0269
H -3.9698 0.8437 1.2034

Structure: CC(=O)Nc1ccc(C(F)(F)F)nn1

48
C13H28NO4PS
O 2.4519 1.5982 1.9140
H 1.8589 -1.9545 -0.8358
H 3.7792 3.9425 1.1991
C -2.9685 0.0378 -0.4177
H 0.6078 1.7634 -2.9904
O -1.7775 0.3655 2.2789
H 2.6566 4.3763 2.5176
C 1.3090 0.9551 -2.7873
H 2.9450 2.5461 -0.8085
C -1.1513 1.4062 -0.8886
N -2.1646 -0.9499 0.2455
P 1.5498 0.5927 -0.9933
H -2.0635 1.1276 1.7629
H 1.8068 -3.3726 0.1921
H 0.9733 0.0569 -3.3020
C -0.8220 -3.4037 0.7058
H -1.2807 -3.7874 -0.2048
H -0.7853 2.4135 -0.7063
O 0.4247 2.9832 1.5288
H -0.0036 -1.6745 -2.2744
H -0.0457 0.6171 0.7497
H 1.2655 3.0945 -1.0151
C -2.3287 -0.7948 1.6816
H 2.2814 1.2263 -3.1989
O -2.4364 1.3553 -0.2850
H -3.4079 -0.8278 1.8536
H 0.0477 -1.0712 2.3394
H -1.2706 1.2673 -1.9677
C 2.7433 4.1387 1.4597
C -0.1708 0.3777 -0.3076
H 1.0936 -2.4908 2.2612
H -3.9508 0.0675 0.0473
H -1.8779 -1.6215 2.2110
H 2.3210 4.9392 0.8587
H 1.5569 -0.9994 1.4576
C 0.0488 -2.1698 0.4087
C 1.9080 2.3666 -0.5193
H 0.8423 -3.3402 -1.2743
C -0.9711 -1.5190 -1.8062
C 0.7080 -1.6420 1.6939
H -1.5264 -2.4540 -1.8445
C 1.2022 -2.7290 -0.4480
H -1.6173 -3.2392 1.4235
C -0.7909 -1.0646 -0.3512
S 1.7916 2.6678 1.2251
H -0.1755 -4.1879 1.1022
H -1.5019 -0.7940 -2.4155
H -3.0844 -0.1952 -1.4757

Structure: C[P@@](CS(C)(=O)=O)[C@H]1COCN(CO)[C@]1(C)C(C)(C)C